Calculated heats of reaction (isolated molecules, 298.15 K, ±3 kJ/mol)

{"reaction": "COC(=O)C1(Cl)CC(NC(C)=O)C(=O)O1 + Cl (hydrogen chloride) -> COC(=O)C1CC(NC(C)=O)C(=O)O1 + ClCl (chlorine)", "reaction_enthalpy_kj_per_mol": 112.4, "gibbs_energy_of_reaction_kj_per_mol": 109.7, "log10_k": -19.2}
{"reaction": "COC(=O)C1CC(NC(=O)CCl)C(=O)O1 + Cl (hydrogen chloride) -> COC(=O)C1CC(NC(C)=O)C(=O)O1 + ClCl (chlorine)", "reaction_enthalpy_kj_per_mol": 108.6, "gibbs_energy_of_reaction_kj_per_mol": 103.2, "log10_k": -18.1}
{"reaction": "CC(=O)NC1CC(C)OC1=O + COC=O (methyl formate) -> COC(=O)C1CC(NC(C)=O)C(=O)O1 + C (methane)", "reaction_enthalpy_kj_per_mol": -15.5, "gibbs_energy_of_reaction_kj_per_mol": -6.5, "log10_k": 1.1}
{"reaction": "CC(=O)NC1CC(C(=O)O)OC1=O + CO (methanol) -> COC(=O)C1CC(NC(C)=O)C(=O)O1 + O (water)", "reaction_enthalpy_kj_per_mol": -23.6, "gibbs_energy_of_reaction_kj_per_mol": -18.0, "log10_k": 3.2}
{"reaction": "COCCC(C)C(C)Br -> C=CC(C)CCOC + Br (hydrogen bromide)", "reaction_enthalpy_kj_per_mol": 75.2, "gibbs_energy_of_reaction_kj_per_mol": 27.8, "log10_k": -4.9}
{"reaction": "C=CC (propene) + CCCCOC -> C=CC(C)CCOC + C (methane)", "reaction_enthalpy_kj_per_mol": -18.4, "gibbs_energy_of_reaction_kj_per_mol": -8.9, "log10_k": 1.6}
{"reaction": "COCCC(C)CCO -> C=CC(C)CCOC + O (water)", "reaction_enthalpy_kj_per_mol": 32.6, "gibbs_energy_of_reaction_kj_per_mol": -19.4, "log10_k": 3.4}
{"reaction": "COCCC(C)C(Br)CBr -> C=CC(C)CCOC + BrBr (bromine)", "reaction_enthalpy_kj_per_mol": 122.8, "gibbs_energy_of_reaction_kj_per_mol": 73.4, "log10_k": -12.9}
{"reaction": "COC(C)=NCN(C)CCl + Cl (hydrogen chloride) -> COC(C)=NCN(C)C + ClCl (chlorine)", "reaction_enthalpy_kj_per_mol": 141.4, "gibbs_energy_of_reaction_kj_per_mol": 139.7, "log10_k": -24.5}
{"reaction": "COC(C)=NC(Cl)N(C)C + Cl (hydrogen chloride) -> COC(C)=NCN(C)C + ClCl (chlorine)", "reaction_enthalpy_kj_per_mol": 156.6, "gibbs_energy_of_reaction_kj_per_mol": 154.1, "log10_k": -27.0}
{"reaction": "COC(C)NCN(C)C -> COC(C)=NCN(C)C + [H][H] (hydrogen)", "reaction_enthalpy_kj_per_mol": 54.4, "gibbs_energy_of_reaction_kj_per_mol": 17.2, "log10_k": -3.0}
{"reaction": "CC (ethane) + COC=NCN(C)C -> COC(C)=NCN(C)C + C (methane)", "reaction_enthalpy_kj_per_mol": -30.2, "gibbs_energy_of_reaction_kj_per_mol": -27.5, "log10_k": 4.8}